Computed isomers (isolated molecules, 298.15 K):

C6H12N2O5S (±0.2 kcal/mol):

isomer: relative enthalpy (kcal/mol)
CS(=O)(=O)[C@@]1(O)CC[C@@H](N)[C@H]1[N+](=O)[O-]: 2.7
CS(=O)(=O)[C@@]1(O)CC[C@H](N)[C@H]1[N+](=O)[O-]: 2.5
CS(=O)(=O)[C@@]1(O)CC[C@H](N)[C@@H]1[N+](=O)[O-]: 0.5
CS(=O)(=O)[C@@]1(O)CC[C@@H](N)[C@@H]1[N+](=O)[O-]: 0.0

C20H23NO (±0.3 kcal/mol):

C=C[C@@H]1CCC[C@H](C(=O)Nc2cccc3ccccc23)CC1: 0.3
C=C[C@@H]1CCC[C@@H](C(=O)Nc2cccc3ccccc23)CC1: 0.0

C14H21N3O2S (±0.3 kcal/mol):

CC(C)[C@@]12CCC[C@H]1N[C@@H](OC(=O)c1ncns1)CC2: 9.0
CC(C)[C@@]12CCC[C@H]1N[C@H](OC(=O)c1ncns1)CC2: 6.0
CC(C)[C@@]12CCC[C@@H]1N[C@H](OC(=O)c1ncns1)CC2: 1.6
CC(C)[C@@]12CCC[C@@H]1N[C@@H](OC(=O)c1ncns1)CC2: 0.0

C8H12BO3P (±0.6 kcal/mol):

COc1ccc([P@@H]CB(O)O)cc1: 50.6
CP(C)(=O)c1cccc(B(O)O)c1: 0.0